Bond strengths (calculated, gas phase, 298.15 K, machine-learned potential, ±1.9 kJ/mol)

COCC(C)CC(C)C:

bond,radicals formed,bond dissociation enthalpy (kJ/mol)
C-O,[CH3] (methyl radical) + CC(C)CC(C)C[O],348.9
C-O,C[O] (methoxy radical) + [CH2]C(C)CC(C)C,361.0
C-C,[CH2]OC + C[CH]CC(C)C,354.6
C-C,COC[CH]CC(C)C + [CH3] (methyl radical),371.7
C-C,C[CH]COC + [CH2]C(C)C,369.7
C-C,[CH2]C(C)COC + C[CH]C (isopropyl radical),364.3
C-C,C[CH]CC(C)COC + [CH3] (methyl radical),366.9
C-H,[CH2]OCC(C)CC(C)C + [H] (hydrogen atom),401.9
C-H,CO[CH]C(C)CC(C)C + [H] (hydrogen atom),398.6
C-H,COC[C](C)CC(C)C + [H] (hydrogen atom),408.0
C-H,[CH2]C(COC)CC(C)C + [H] (hydrogen atom),427.7
C-H,COCC(C)[CH]C(C)C + [H] (hydrogen atom),415.7
C-H,COCC(C)C[C](C)C + [H] (hydrogen atom),403.8
C-H,[CH2]C(C)CC(C)COC + [H] (hydrogen atom),425.2

COCC(C)CCO:

bond,radicals formed,bond dissociation enthalpy (kJ/mol)
C-O,[CH3] (methyl radical) + CC(C[O])CCO,355.9
C-O,C[O] (methoxy radical) + [CH2]C(C)CCO,367.7
C-C,[CH2]OC + C[CH]CCO,363.2
C-C,COC[CH]CCO + [CH3] (methyl radical),367.5
C-C,C[CH]COC + [CH2]CO,379.4
C-C,[CH2]C(C)COC + [CH2]O,368.3
C-O,[CH2]CC(C)COC + [OH] (hydroxyl radical),399.9
C-H,[CH2]OCC(C)CCO + [H] (hydrogen atom),407.0
C-H,CO[CH]C(C)CCO + [H] (hydrogen atom),401.0
C-H,COC[C](C)CCO + [H] (hydrogen atom),399.9
C-H,[CH2]C(CCO)COC + [H] (hydrogen atom),425.6
C-H,COCC(C)[CH]CO + [H] (hydrogen atom),412.1
C-H,COCC(C)C[CH]O + [H] (hydrogen atom),391.9
O-H,COCC(C)CC[O] + [H] (hydrogen atom),445.3

COCC(C)CCl:

bond,radicals formed,bond dissociation enthalpy (kJ/mol)
C-O,[CH3] (methyl radical) + CC(C[O])CCl,351.5
C-O,C[O] (methoxy radical) + [CH2]C(C)CCl,363.4
C-C,[CH2]OC + C[CH]CCl,355.4
C-C,COC[CH]CCl + [CH3] (methyl radical),373.4
C-C,C[CH]COC + [CH2]Cl,373.1
C-Cl,[CH2]C(C)COC + [Cl] (chlorine atom),359.2
C-H,[CH2]OCC(C)CCl + [H] (hydrogen atom),403.7
C-H,CO[CH]C(C)CCl + [H] (hydrogen atom),400.0
C-H,COC[C](C)CCl + [H] (hydrogen atom),403.5
C-H,[CH2]C(CCl)COC + [H] (hydrogen atom),427.4
C-H,COCC(C)[CH]Cl + [H] (hydrogen atom),412.7